Conformers (calculated, isolated molecules, atoms numbered as in the SMILES, hydrogens last, ±0.4 kJ/mol):

CO/C=C/B(O)O:

| conformer | shape | ΔE (kJ/mol) |
| --- | --- | --- |
| 1 | C1-O2-C3-C4 1°; C3-C4-B5-O6 1°; C4-B5-O6-H13 180°; C4-B5-O7-H14 1° | 0.00 |
| 2 | C1-O2-C3-C4 0°; C3-C4-B5-O6 3°; C4-B5-O6-H13 1°; C4-B5-O7-H14 180° | 3.89 |
| 3 | C1-O2-C3-C4 -178°; C3-C4-B5-O6 0°; C4-B5-O6-H13 180°; C4-B5-O7-H14 0° | 8.17 |

14
CO/C=C/B(O)O conformer 1, 0.00 kJ/mol
C -2.473 0.276 0.246
O -1.833 -0.291 -0.883
C -0.491 -0.352 -0.832
C 0.324 0.036 0.162
B 1.851 -0.119 -0.005
O 2.356 -0.629 -1.166
O 2.753 0.237 0.966
H -3.537 0.253 0.035
H -2.261 -0.306 1.144
H -2.146 1.305 0.397
H -0.096 -0.778 -1.745
H -0.098 0.456 1.067
H 3.313 -0.668 -1.142
H 2.339 0.581 1.756

14
CO/C=C/B(O)O conformer 2, 3.89 kJ/mol
C -0.103 -1.952 1.571
O -0.653 -0.663 1.793
C -0.471 0.232 0.805
C 0.162 0.067 -0.365
B 0.280 1.195 -1.417
O -0.186 2.477 -1.264
O 0.896 0.900 -2.597
H -0.341 -2.536 2.452
H -0.546 -2.412 0.687
H 0.978 -1.892 1.444
H -0.936 1.169 1.089
H 0.605 -0.892 -0.599
H -0.601 2.645 -0.420
H 0.918 1.661 -3.180

14
CO/C=C/B(O)O conformer 3, 8.17 kJ/mol
C -2.146 1.390 -1.127
O -0.871 0.813 -1.370
C -0.312 0.225 -0.293
C 0.906 -0.330 -0.318
B 1.476 -1.005 0.946
O 0.728 -1.036 2.090
O 2.714 -1.594 0.993
H -2.505 1.762 -2.080
H -2.841 0.645 -0.741
H -2.067 2.217 -0.420
H -0.916 0.222 0.610
H 1.453 -0.288 -1.254
H 1.194 -1.485 2.798
H 3.187 -1.536 0.164

CO/C=C\B(O)O:

| conformer | shape | ΔE (kJ/mol) |
| --- | --- | --- |
| 1 | C1-O2-C3-C4 -180°; C3-C4-B5-O6 0°; C4-B5-O6-H13 0°; C4-B5-O7-H14 -180° | 0.00 |
| 2 | C1-O2-C3-C4 -180°; C3-C4-B5-O6 0°; C4-B5-O6-H13 0°; C4-B5-O7-H14 0° | 9.98 |
| 3 | C1-O2-C3-C4 178°; C3-C4-B5-O6 0°; C4-B5-O6-H13 -180°; C4-B5-O7-H14 0° | 21.64 |

14
CO/C=C\B(O)O conformer 1, 0.00 kJ/mol
C 1.063 1.827 1.234
O 0.471 0.901 0.335
C 0.029 -0.251 0.917
C -0.545 -1.227 0.207
B -0.772 -1.177 -1.330
O -0.405 -0.114 -2.103
O -1.365 -2.248 -1.932
H 0.342 2.146 1.987
H 1.372 2.682 0.643
H 1.933 1.387 1.721
H 0.184 -0.300 1.990
H -0.856 -2.093 0.775
H 0.000 0.574 -1.567
H -1.453 -2.108 -2.877

14
CO/C=C\B(O)O conformer 2, 9.98 kJ/mol
C 0.572 -0.575 -2.313
O -0.036 -0.248 -1.071
C 0.836 -0.049 -0.047
C 0.424 0.262 1.187
B -1.072 0.431 1.609
O -2.099 0.267 0.736
O -1.425 0.754 2.889
H 1.225 0.231 -2.644
H -0.233 -0.707 -3.028
H 1.140 -1.501 -2.229
H 1.881 -0.164 -0.317
H 1.226 0.390 1.904
H -1.770 0.044 -0.138
H -0.670 0.864 3.463

14
CO/C=C\B(O)O conformer 3, 21.64 kJ/mol
C -0.042 -1.782 1.886
O -0.050 -0.617 1.076
C 0.162 -0.848 -0.231
C 0.161 0.115 -1.165
B -0.079 1.629 -0.945
O -0.332 2.139 0.291
O -0.049 2.521 -1.991
H -0.818 -2.481 1.571
H -0.244 -1.454 2.900
H 0.931 -2.275 1.851
H 0.339 -1.890 -0.487
H 0.350 -0.255 -2.166
H -0.459 3.089 0.245
H 0.132 2.108 -2.834

COC[C@H]1NC(=O)[C@@H]1c1ccc(C(F)(F)F)cc1:

| conformer | shape | ΔE (kJ/mol) |
| --- | --- | --- |
| 1 | C1-O2-C3-C4 179°; O2-C3-C4-N5 -172°; C6-C8-C9-C10 -149°; C11-C12-C13-F14 31° | 0.00 |
| 2 | C1-O2-C3-C4 178°; O2-C3-C4-N5 -172°; C6-C8-C9-C10 -148°; C11-C12-C13-F14 -145° | 0.01 |
| 3 | C1-O2-C3-C4 -178°; O2-C3-C4-N5 68°; C6-C8-C9-C10 38°; C11-C12-C13-F14 -100° | 0.67 |
| 4 | C1-O2-C3-C4 -180°; O2-C3-C4-N5 67°; C6-C8-C9-C10 -29°; C11-C12-C13-F14 90° | 1.57 |
| 5 | C1-O2-C3-C4 -179°; O2-C3-C4-N5 66°; C6-C8-C9-C10 -55°; C11-C12-C13-F14 30° | 1.57 |

CC[C@H]1CC[C@H](C2CC2)[C@H](C2CC2)C1:

| conformer | shape | ΔE (kJ/mol) |
| --- | --- | --- |
| 1 | C1-C2-C3-C4 174°; C5-C6-C7-C8 155°; C6-C10-C11-C12 160°; C2 on C3 equatorial; C7 on C6 equatorial; C11 on C10 axial | 0.00 |
| 2 | C1-C2-C3-C4 -63°; C5-C6-C7-C8 155°; C6-C10-C11-C12 160°; C2 on C3 equatorial; C7 on C6 equatorial; C11 on C10 axial | 3.96 |
| 3 | C1-C2-C3-C4 175°; C5-C6-C7-C8 148°; C6-C10-C11-C12 150°; C2 on C3 axial; C7 on C6 axial; C11 on C10 equatorial | 6.60 |
| 4 | C1-C2-C3-C4 62°; C5-C6-C7-C8 76°; C6-C10-C11-C12 149°; C2 on C3 axial; C7 on C6 axial; C11 on C10 equatorial | 6.88 |
| 5 | C1-C2-C3-C4 63°; C5-C6-C7-C8 44°; C6-C10-C11-C12 162°; C2 on C3 equatorial; C7 on C6 equatorial; C11 on C10 axial | 8.91 |